# Computed geometry (isolated molecules, Å, at the energy minimum)

## C/N=C(\CCN)OC, C5H12N2O

20
C/N=C(\CCN)OC C5H12N2O
C 0.583 0.246 -0.249
H 0.284 -1.128 2.019
N 1.040 0.513 0.901
O 0.406 1.230 -1.163
H 0.558 -1.174 -1.814
H 0.493 -1.884 -0.192
H 1.978 -1.277 1.525
C 0.132 -1.070 -0.816
N -1.976 -1.024 0.427
C 0.769 2.539 -0.734
H 0.580 3.185 -1.585
H -1.737 -0.371 -1.607
C -1.389 -1.138 -0.908
H 1.818 2.572 -0.450
C 1.209 -0.574 1.856
H 0.171 2.844 0.122
H -1.801 -0.100 0.803
H -2.980 -1.129 0.377
H 1.532 -0.152 2.803
H -1.669 -2.109 -1.315

Rotational constants (GHz): 2.420, 1.626, 1.196

## C/N=C(/CCN)P(C)C, C6H15N2P

24
C/N=C(/CCN)P(C)C C6H15N2P
C -2.494 0.876 0.303
H 0.533 0.960 -1.518
C 0.098 -0.178 0.220
H -1.106 -0.916 2.368
H -3.547 0.791 0.035
N 3.095 -0.728 -0.089
H -2.432 1.085 1.369
C 2.418 0.453 -0.619
H 2.431 1.304 0.068
H 4.086 -0.550 -0.005
H -2.827 -0.845 -2.163
H -0.512 0.632 3.007
H 0.966 -0.733 -1.648
H 2.930 0.754 -1.534
H -1.202 -1.492 -2.343
H 0.403 -0.836 3.299
C -1.780 -0.679 -1.908
P -1.658 -0.721 -0.076
H 2.745 -0.896 0.846
H -2.053 1.707 -0.248
C -0.211 -0.319 2.564
H -1.460 0.265 -2.347
C 0.978 0.123 -0.970
N 0.597 -0.056 1.389

Rotational constants (GHz): 1.875, 0.925, 0.708

## C/N=C(\CCN)P(C)C, C6H15N2P

24
C/N=C(\CCN)P(C)C C6H15N2P
C -0.492 0.142 0.619
N 0.598 2.089 -2.455
H -0.725 -1.589 -1.876
H 1.475 2.188 -2.948
H 1.527 1.529 -0.688
H 1.033 0.145 -1.647
H 0.480 2.000 2.947
H -0.974 -3.169 -1.146
C 0.740 1.155 -1.341
C -0.571 1.083 -0.567
H 0.537 2.425 1.227
H -0.072 1.734 -3.125
C -0.736 -2.400 1.824
C -0.558 -2.176 -0.974
P -1.442 -1.420 0.455
H 0.513 -2.267 -0.794
N 0.098 0.373 1.727
H 1.838 1.480 1.970
H -0.847 2.088 -0.246
H -1.365 0.743 -1.238
H -1.082 -1.995 2.772
H -1.089 -3.427 1.732
C 0.761 1.646 1.957
H 0.353 -2.376 1.815

Rotational constants (GHz): 1.734, 0.925, 0.669

## C/N=C(/CCN)c1ccc(C#N)cc1, C11H13N3

27
C/N=C(/CCN)c1ccc(C#N)cc1 C11H13N3
H 1.950 1.266 -0.095
H -2.098 -0.482 -1.070
H -0.552 -2.308 0.325
C 0.417 -0.032 -0.782
C -1.451 -0.499 3.042
H 0.998 1.566 -3.021
H -0.083 1.883 1.063
C -1.537 -0.599 -1.999
H 2.427 -0.268 -2.680
H 2.406 -0.421 -0.182
C -0.418 0.906 1.386
C -1.278 -1.610 2.215
C 1.869 0.370 -0.715
H 3.572 0.827 -1.903
H -1.609 -2.583 2.548
H -1.603 -1.638 -2.322
N -2.573 -0.778 5.363
H -2.003 0.007 -2.774
C 2.512 0.631 -2.063
H 2.462 2.096 -3.486
C -1.023 0.762 2.626
N 1.918 1.814 -2.682
C -0.684 -1.451 0.972
H -1.162 1.614 3.274
C -0.251 -0.195 0.545
C -2.070 -0.654 4.327
N -0.136 -0.224 -1.913

Rotational constants (GHz): 1.762, 0.317, 0.294

## C/N=C(\CCN)c1ccc(C#N)cc1, C11H13N3

27
C/N=C(\CCN)c1ccc(C#N)cc1 C11H13N3
C 0.847 -1.016 1.107
H 0.693 -1.593 -3.017
H -0.520 -2.126 -0.942
H -0.824 1.907 1.347
C 0.549 -0.812 -2.271
C -0.060 -0.004 0.783
H 0.647 2.128 3.339
C -0.969 -0.102 -0.399
H -1.534 -1.276 -2.094
H 1.086 0.633 -3.614
C -2.834 0.733 -1.593
N -1.912 0.756 -0.466
H -3.449 -0.169 -1.571
C -0.119 1.130 1.602
C 0.697 1.250 2.711
H 1.439 -0.799 -1.633
C 1.668 -0.908 2.222
H -3.495 1.591 -1.512
C 1.596 0.226 3.026
N 0.324 0.448 -2.976
H 0.919 -1.905 0.500
H -2.312 0.775 -2.549
C -0.680 -1.165 -1.432
H 0.307 1.218 -2.318
C 2.444 0.343 4.177
H 2.363 -1.697 2.469
N 3.130 0.435 5.105

Rotational constants (GHz): 1.568, 0.342, 0.308